Reaction enthalpies from bond strengths, computed (isolated molecules, 298.15 K, bond dissociation enthalpies in kJ/mol, ±2 kJ/mol)

Nc1csc(N)n1 + chlorine (ClCl) -> Nc1csc(Cl)n1 + NCl
Broken: C-N in Nc1csc(N)n1 443, Cl-Cl in chlorine (ClCl) 242
Formed: C-Cl in Nc1csc(Cl)n1 392, N-Cl in NCl 256
ΔH = 685 - 648 = 37 kJ/mol

Nc1cscn1 + chloromethane (CCl) -> methylamine (CN) + Clc1cscn1
Broken: N-C in Nc1cscn1 448, C-Cl in chloromethane (CCl) 350
Formed: N-C in methylamine (CN) 352, C-Cl in Clc1cscn1 405
ΔH = 798 - 757 = 41 kJ/mol